Enthalpies of isomers (calculated, isolated molecules, 298.15 K, from a machine-learned potential, ±0.01 eV)

**C13H17N**

{"isomer": "C=CCc1cccc(/C=C\\N(C)C)c1", "relative_enthalpy_ev": 0.188}
{"isomer": "C=CCc1cccc(/C=C/N(C)C)c1", "relative_enthalpy_ev": 0.000}

**C11H22N2**

{"isomer": "NC[C@H]1CCCC[C@@H]2CCC[C@H]2N1", "relative_enthalpy_ev": 0.103}
{"isomer": "NC[C@H]1CCCC[C@H]2CCC[C@@H]2N1", "relative_enthalpy_ev": 0.091}
{"isomer": "NC[C@H]1CCCC[C@@H]2CCC[C@@H]2N1", "relative_enthalpy_ev": 0.086}
{"isomer": "NC[C@H]1CCCC[C@H]2CCC[C@H]2N1", "relative_enthalpy_ev": 0.000}

**C15H29N3OS**

{"isomer": "CC[C@H]([C@H]1C[C@@H](S)[C@H]2CCCC[C@H]21)[N@@]1[C@@H](NC)[C@H]1NO", "relative_enthalpy_ev": 0.399}
{"isomer": "CC[C@H]([C@H]1C[C@H](S)[C@@H]2CCCC[C@@H]12)[N@@]1[C@@H](NC)[C@@H]1NO", "relative_enthalpy_ev": 0.343}
{"isomer": "CC[C@H]([C@H]1C[C@@H](S)[C@@H]2CCCC[C@@H]12)[N@@]1[C@@H](NC)[C@@H]1NO", "relative_enthalpy_ev": 0.230}
{"isomer": "CC[C@H]([C@@H]1C[C@H](S)[C@H]2CCCC[C@H]21)[N@]1[C@@H](NC)[C@H]1NO", "relative_enthalpy_ev": 0.000}

**C9H13NO2**

{"isomer": "NC(=O)[C@H]1CC[C@H](C2CC2)C1=O", "relative_enthalpy_ev": 0.017}
{"isomer": "NC(=O)[C@H]1CC[C@@H](C2CC2)C1=O", "relative_enthalpy_ev": 0.000}